# Enthalpies of isomers (computed, isolated molecules, 298.15 K)

## C9H17NO (±0.9 kJ/mol)

isomer	relative enthalpy (kJ/mol)
C1CC[C@H]2OCCNC[C@H]2C1	5.5
C1CC[C@H]2OCCNC[C@@H]2C1	0.0

## C6H6F3NO (±0.9 kJ/mol)

isomer	relative enthalpy (kJ/mol)
N#C[C@H]1CO[C@@H](C(F)(F)F)C1	0.7
N#C[C@H]1CO[C@H](C(F)(F)F)C1	0.0

## C5H9NO4 (±1.9 kJ/mol)

isomer	relative enthalpy (kJ/mol)
COCC(=O)OC(=O)CN	78.5
NCCC(=O)OC(=O)CO	27.4
COCC(=O)NCC(=O)O	4.2
COC(=O)CNC(=O)CO	0.0

## C11H15NO (±1 kJ/mol)

isomer	relative enthalpy (kJ/mol)
C=C[C@H](OC/C=C\CC#N)C(=C)C	10.2
C=C[C@H](OC/C=C/CC#N)C(=C)C	0.0

## C11H11NO5S (±1.2 kJ/mol)

isomer	relative enthalpy (kJ/mol)
CS(=O)(=O)[C@H](C=O)/C=C\c1ccc([N+](=O)[O-])cc1	5.7
CS(=O)(=O)[C@H](C=O)/C=C/c1ccc([N+](=O)[O-])cc1	0.0

## C11H12N2O2 (±1 kJ/mol)

isomer	relative enthalpy (kJ/mol)
NC(=O)C/C=C/c1cccc(C(N)=O)c1	10.7
NC(=O)C/C=C\c1cccc(C(N)=O)c1	0.0

## C11H23N3Si (±1 kJ/mol)

isomer	relative enthalpy (kJ/mol)
C[Si](C)(C)N1CC[C@H]2NC[C@@H]3CCN[C@]321	248.8
C[Si](C)(C)N1CC[C@H]2NC[C@H]3CCN[C@@]321	69.4
C[Si](C)(C)N1CC[C@H]2NC[C@H]3CCN[C@]321	61.7
C[Si](C)(C)N1CC[C@H]2NC[C@@H]3CCN[C@@]321	0.0

## C10H10BN3O4 (±3 kJ/mol)

isomer	relative enthalpy (kJ/mol)
COc1cccc(/N=C/c2noc(B(O)O)n2)c1	133.3
Cc1nc(/C=C/c2nccc(B(O)O)n2)oc1O	0.0